Relaxed molecules, calculated positions (Å). Atoms in the order of the SMILES, hydrogens last

NC(=O)[C@H](O)CC(=O)CCC(=O)O

Bonds of each atom but hydrogen, with their lengths:
N1: C2 1.35, H14 1.01, H15 1.00
C2: N1 1.35, O3 1.22, C4 1.53
O3: C2 1.22
C4: C2 1.53, O5 1.41, C6 1.51, H16 1.10
O5: C4 1.41, H17 0.98
C6: C4 1.51, C7 1.50, H18 1.09, H19 1.10
C7: C6 1.50, O8 1.22, C9 1.51
O8: C7 1.22
C9: C7 1.51, C10 1.52, H20 1.09, H21 1.09
C10: C9 1.52, C11 1.51, H22 1.08, H23 1.09
C11: C10 1.51, O12 1.20, O13 1.34
O12: C11 1.20
O13: C11 1.34, H24 0.96

Double bonds: C2=O3, C7=O8, C11=O12

atom x y z
N1 2.15 2.85 -0.91
C2 2.12 1.53 -0.64
O3 2.61 1.03 0.36
C4 1.46 0.67 -1.72
O5 0.49 1.39 -2.45
C6 0.92 -0.60 -1.10
C7 -0.08 -0.30 -0.02
O8 -0.81 0.68 -0.10
C9 -0.13 -1.23 1.17
C10 -1.40 -1.05 1.98
C11 -2.61 -1.48 1.19
O12 -2.58 -2.02 0.12
O13 -3.75 -1.19 1.84
H14 1.60 3.19 -1.68
H15 2.51 3.48 -0.22
H16 2.25 0.42 -2.44
H17 -0.28 1.45 -1.85
H18 0.42 -1.20 -1.86
H19 1.74 -1.20 -0.69
H20 0.76 -1.00 1.76
H21 -0.03 -2.25 0.81
H22 -1.53 -0.02 2.28
H23 -1.36 -1.65 2.89
H24 -4.47 -1.50 1.28

C#CC/C=C(/CC)C1CC1

Bonds of each atom but hydrogen, with their lengths:
C1: C2 1.21, H11 1.06
C2: C1 1.21, C3 1.46
C3: C2 1.46, C4 1.50, H12 1.09, H13 1.09
C4: C3 1.50, C5 1.34, H14 1.09
C5: C4 1.34, C6 1.50, C8 1.49
C6: C5 1.50, C7 1.53, H15 1.10, H16 1.09
C7: C6 1.53, H17 1.09, H18 1.09, H19 1.08
C8: C5 1.49, C9 1.51, C10 1.51, H20 1.08
C9: C8 1.51, C10 1.51, H21 1.07, H22 1.09
C10: C8 1.51, C9 1.51, H23 1.08, H24 1.08

Double bond: C4=C5
Triple bond: C1#C2

atom x y z
C1 -1.79 3.23 1.84
C2 -1.06 2.27 1.92
C3 -0.17 1.11 1.99
C4 0.67 0.97 0.75
C5 0.57 0.00 -0.17
C6 1.53 -0.07 -1.32
C7 2.36 -1.35 -1.31
C8 -0.45 -1.09 -0.10
C9 -1.91 -0.78 0.10
C10 -1.42 -1.26 -1.24
H11 -2.44 4.07 1.78
H12 -0.76 0.21 2.15
H13 0.49 1.23 2.85
H14 1.42 1.74 0.60
H15 0.97 -0.02 -2.26
H16 2.19 0.80 -1.30
H17 1.72 -2.23 -1.38
H18 3.05 -1.37 -2.15
H19 2.93 -1.42 -0.39
H20 -0.11 -2.02 0.34
H21 -2.20 0.25 0.18
H22 -2.50 -1.47 0.70
H23 -1.38 -0.53 -2.03
H24 -1.67 -2.26 -1.55

Cc1ccc(-c2ccc(F)cc2)[nH]1

Bonds of each atom but hydrogen, with their lengths:
C1: C2 1.48, H14 1.09, H15 1.09, H16 1.10
C2: C1 1.48, C3 1.38, N13 1.37
C3: C2 1.38, C4 1.43, H17 1.07
C4: C3 1.43, C5 1.37, H18 1.08
C5: C4 1.37, C6 1.46, N13 1.38
C6: C5 1.46, C7 1.39, C12 1.41
C7: C6 1.39, C8 1.39, H19 1.08
C8: C7 1.39, C9 1.39, H20 1.08
C9: C8 1.39, F10 1.34, C11 1.38
F10: C9 1.34
C11: C9 1.38, C12 1.39, H21 1.08
C12: C6 1.41, C11 1.39, H22 1.08
N13: C2 1.37, C5 1.38, H23 1.00

Aromatic bonds: C2:C3, C2:N13, C3:C4, C4:C5, C5:N13, C6:C7, C6:C12, C7:C8, C8:C9, C9:C11, C11:C12

atom x y z
C1 0.94 1.85 -3.33
C2 0.63 1.69 -1.89
C3 0.55 2.62 -0.87
C4 0.19 1.92 0.32
C5 0.06 0.59 0.00
C6 -0.26 -0.56 0.84
C7 -1.03 -0.40 1.99
C8 -1.33 -1.48 2.81
C9 -0.87 -2.74 2.45
F10 -1.18 -3.79 3.23
C11 -0.12 -2.94 1.31
C12 0.19 -1.85 0.51
N13 0.35 0.47 -1.34
H14 1.18 2.89 -3.54
H15 0.10 1.56 -3.96
H16 1.81 1.25 -3.63
H17 0.73 3.67 -0.98
H18 0.07 2.35 1.30
H19 -1.40 0.58 2.24
H20 -1.93 -1.36 3.70
H21 0.23 -3.93 1.07
H22 0.82 -2.00 -0.36
H23 0.25 -0.38 -1.86

CC(C)c1ccc(O[N+](=O)[O-])o1

Bonds of each atom but hydrogen, with their lengths:
C1: C2 1.52, H13 1.09, H14 1.10, H15 1.09
C2: C1 1.52, C3 1.52, C4 1.49, H16 1.10
C3: C2 1.52, H17 1.09, H18 1.09, H19 1.09
C4: C2 1.49, C5 1.36, O12 1.36
C5: C4 1.36, C6 1.43, H20 1.08
C6: C5 1.43, C7 1.36, H21 1.08
C7: C6 1.36, O8 1.34, O12 1.35
O8: C7 1.34, N9 1.52
N9: O8 1.52, O10 1.19, O11 1.19
O10: N9 1.19
O11: N9 1.19
O12: C4 1.36, C7 1.35

Double bond: N9=O10
Aromatic bonds: C4:C5, C4:O12, C5:C6, C6:C7, C7:O12

atom x y z
C1 -2.19 -0.46 0.33
C2 -1.43 0.48 -0.59
C3 -1.79 0.23 -2.05
C4 0.04 0.36 -0.38
C5 1.08 0.01 -1.19
C6 2.26 0.07 -0.39
C7 1.84 0.47 0.84
O8 2.51 0.74 1.97
N9 2.48 -0.44 2.93
O10 3.02 -0.17 3.95
O11 1.93 -1.42 2.54
O12 0.50 0.65 0.87
H13 -1.93 -0.29 1.37
H14 -3.27 -0.31 0.22
H15 -1.97 -1.50 0.09
H16 -1.71 1.51 -0.34
H17 -1.52 -0.79 -2.34
H18 -1.27 0.92 -2.72
H19 -2.86 0.35 -2.20
H20 1.01 -0.26 -2.23
H21 3.28 -0.15 -0.67

C=C(C)/C=C/S

Bonds of each atom but hydrogen, with their lengths:
C1: C2 1.34, H7 1.08, H8 1.08
C2: C1 1.34, C3 1.50, C4 1.46
C3: C2 1.50, H9 1.09, H10 1.09, H11 1.09
C4: C2 1.46, C5 1.34, H12 1.08
C5: C4 1.34, S6 1.75, H13 1.08
S6: C5 1.75, H14 1.34

Double bonds: C1=C2, C4=C5

atom x y z
C1 0.31 0.88 1.81
C2 0.11 0.07 0.76
C3 0.05 -1.42 0.92
C4 -0.05 0.64 -0.57
C5 -0.25 -0.08 -1.68
S6 -0.45 0.53 -3.31
H7 0.44 0.48 2.81
H8 0.36 1.95 1.69
H9 -0.91 -1.81 0.59
H10 0.20 -1.70 1.96
H11 0.82 -1.91 0.32
H12 0.00 1.72 -0.64
H13 -0.30 -1.16 -1.65
H14 -0.34 1.83 -3.00

CSC[C@H](CN)[S@](C)=O

Bonds of each atom but hydrogen, with their lengths:
C1: S2 1.79, H10 1.09, H11 1.08, H12 1.09
S2: C1 1.79, C3 1.81
C3: S2 1.81, C4 1.52, H13 1.09, H14 1.09
C4: C3 1.52, C5 1.52, S7 1.85, H15 1.10
C5: C4 1.52, N6 1.46, H16 1.10, H17 1.09
N6: C5 1.46, H18 1.01, H19 1.01
S7: C4 1.85, C8 1.79, O9 1.49
C8: S7 1.79, H20 1.09, H21 1.08, H22 1.08
O9: S7 1.49

Double bond: S7=O9

atom x y z
C1 2.44 -0.51 -1.62
S2 2.59 0.10 0.06
C3 1.15 1.19 0.11
C4 -0.18 0.46 0.14
C5 -1.37 1.41 0.07
N6 -2.59 0.67 -0.24
S7 -0.27 -0.52 1.71
C8 -0.22 -2.15 0.96
O9 -1.64 -0.36 2.27
H10 1.54 -1.10 -1.76
H11 2.46 0.31 -2.33
H12 3.31 -1.15 -1.80
H13 1.20 1.86 -0.75
H14 1.27 1.79 1.01
H15 -0.26 -0.24 -0.70
H16 -1.17 2.12 -0.74
H17 -1.42 1.98 1.00
H18 -2.87 0.18 0.60
H19 -3.33 1.32 -0.48
H20 -0.30 -2.87 1.77
H21 -1.06 -2.24 0.28
H22 0.73 -2.27 0.45